Calculated positions (Å) and forces (kcal/mol/Å, ±0.2), one bond to hydrogen stretched or pressed. Atoms in the order of the SMILES, hydrogens last

molecule,bond,relaxed length (Å),length (Å),"force on H, away from its neighbour (kcal/mol/Å)",energy above the relaxed shape (kcal/mol)
C=COC(=O)COC,C6–H12,1.090,1.417,-103.5,23.0

C=COC(=O)COC

atom x y z Fx Fy Fz
C1 -3.512 0.259 -0.259 0.0 -0.2 0.3
C2 -2.254 0.654 -0.389 0.2 -0.6 -0.1
O3 -1.259 0.007 0.321 0.4 -0.1 -1.4
C4 0.018 0.421 0.111 -3.1 1.3 9.7
O5 0.337 1.294 -0.643 1.4 -0.4 -0.4
C6 0.947 -0.402 0.981 -16.6 14.1 79.0
O7 2.283 -0.033 0.869 -9.2 0.8 6.8
C8 2.871 -0.458 -0.347 0.1 -1.9 -2.4
H9 -3.784 -0.560 0.390 0.2 0.3 -0.2
H10 -4.283 0.769 -0.813 0.0 0.1 0.0
H11 -1.910 1.460 -1.017 -0.1 0.1 0.0
H12 0.552 -0.214 2.329 27.7 -13.8 -98.8
H13 0.785 -1.458 0.734 -0.9 0.2 6.8
H14 2.405 0.027 -1.205 0.1 0.0 0.4
H15 3.919 -0.178 -0.300 -0.3 0.0 0.4
H16 2.793 -1.544 -0.452 0.0 0.0 0.0